Computed enthalpies of homolysis (isolated molecules, 298.15 K, ±0.02 eV)

Sc1cscc1-c1ccccc1:

bond,radicals formed,enthalpy of homolysis (eV)
S-H,[S]c1cscc1-c1ccccc1 + [H],3.414
C-S,[SH] + [c]1cscc1-c1ccccc1,3.871
C-H,Sc1cscc1-c1[c]cccc1 + [H],4.877
C-H,Sc1cscc1-c1c[c]ccc1 + [H],4.884
C-H,Sc1cscc1-c1cc[c]cc1 + [H],4.896
C-H,Sc1cs[c]c1-c1ccccc1 + [H],5.105
C-H,Sc1[c]scc1-c1ccccc1 + [H],5.135
C-C,Sc1[c]csc1 + [c]1ccccc1,5.260

CCC(CCN)CCN:

bond,radicals formed,enthalpy of homolysis (eV)
C-C,[CH2]C(CC)CCN + [CH2]N,3.495
C-N,[CH2]CC(CC)CCN + [NH2],3.673
C-C,[CH2]C + NCC[CH]CCN,3.693
C-C,CC[CH]CCN + [CH2]CN,3.720
C-C,[CH3] + [CH2]C(CCN)CCN,3.818
C-H,CCC(C[CH]N)CCN + [H],3.965
C-H,CC[C](CCN)CCN + [H],4.087
C-H,C[CH]C(CCN)CCN + [H],4.258
C-H,CCC([CH]CN)CCN + [H],4.273
N-H,CCC(CC[NH])CCN + [H],4.302
C-H,[CH2]CC(CCN)CCN + [H],4.322

FC(F)(F)c1ncc(Cc2ccccc2)cn1:

bond,radicals formed,enthalpy of homolysis (eV)
C-H,FC(F)(F)c1ncc([CH]c2ccccc2)cn1 + [H],3.606
C-C,[CH2]c1cnc(C(F)(F)F)nc1 + [c]1ccccc1,3.954
C-C,FC(F)(F)c1nc[c]cn1 + [CH2]c1ccccc1,4.059
C-C,F[C](F)F + [c]1ncc(Cc2ccccc2)cn1,4.509
C-H,FC(F)(F)c1n[c]c(Cc2ccccc2)cn1 + [H],4.661
C-H,FC(F)(F)c1ncc(Cc2[c]cccc2)cn1 + [H],4.893
C-H,FC(F)(F)c1ncc(Cc2c[c]ccc2)cn1 + [H],4.896
C-H,FC(F)(F)c1ncc(Cc2cc[c]cc2)cn1 + [H],4.909
C-F,[F] + F[C](F)c1ncc(Cc2ccccc2)cn1,5.114

NN1CCC(c2ccccc2)C1:

bond,radicals formed,enthalpy of homolysis (eV)
N-N,[NH2] + c1ccc(C2CC[N]C2)cc1,2.640
N-H,[NH]N1CCC(c2ccccc2)C1 + [H],3.502
C-H,NN1CC[C](c2ccccc2)C1 + [H],3.666
C-H,NN1[CH]C(c2ccccc2)CC1 + [H],3.951
C-H,NN1[CH]CC(c2ccccc2)C1 + [H],3.999
C-H,NN1C[CH]C(c2ccccc2)C1 + [H],4.244
C-C,NN1C[CH]CC1 + [c]1ccccc1,4.364
C-H,NN1CCC(c2c[c]ccc2)C1 + [H],4.872
C-H,NN1CCC(c2[c]cccc2)C1 + [H],4.882
C-H,NN1CCC(c2cc[c]cc2)C1 + [H],4.894

CN(C)c1cc(F)cc(C(F)F)c1:

bond,radicals formed,enthalpy of homolysis (eV)
C-N,[CH3] + C[N]c1cc(F)cc(C(F)F)c1,3.106
C-H,[CH2]N(C)c1cc(F)cc(C(F)F)c1 + [H],3.928
C-H,CN(C)c1cc(F)cc([C](F)F)c1 + [H],4.082
C-N,C[N]C + Fc1c[c]cc(C(F)F)c1,4.178
C-C,CN(C)c1c[c]cc(F)c1 + F[CH]F,4.587
C-F,CN(C)c1cc(F)cc([CH]F)c1 + [F],4.680
C-H,CN(C)c1[c]c(C(F)F)cc(F)c1 + [H],4.914
C-H,CN(C)c1[c]c(F)cc(C(F)F)c1 + [H],4.960
C-H,CN(C)c1cc(F)[c]c(C(F)F)c1 + [H],5.070
C-F,CN(C)c1c[c]cc(C(F)F)c1 + [F],5.492

C=Cc1nc2ccc(C(C)C)cc2[nH]1:

bond,radicals formed,enthalpy of homolysis (eV)
C-C,C=Cc1nc2ccc([CH]C)cc2[nH]1 + [CH3],3.271
C-H,C=Cc1nc2ccc([C](C)C)cc2[nH]1 + [H],3.748
N-H,C=CC1=Nc2ccc(C(C)C)cc2[N]1 + [H],4.112
C-C,C=Cc1nc2cc[c]cc2[nH]1 + C[CH]C,4.377
C-H,[CH2]C(C)c1ccc2nc(C=C)[nH]c2c1 + [H],4.402
C-H,C=[C]c1nc2ccc(C(C)C)cc2[nH]1 + [H],4.631
C-H,[CH]=Cc1nc2ccc(C(C)C)cc2[nH]1 + [H],4.801
C-H,C=Cc1nc2c[c]c(C(C)C)cc2[nH]1 + [H],4.872
C-H,C=Cc1nc2ccc(C(C)C)[c]c2[nH]1 + [H],4.902
C-H,C=Cc1nc2[c]cc(C(C)C)cc2[nH]1 + [H],4.956
C-C,[CH]=C + CC(C)c1ccc2n[c][nH]c2c1,5.291

SCCc1cccc(S)c1:

bond,radicals formed,enthalpy of homolysis (eV)
C-C,[CH2]S + [CH2]c1cccc(S)c1,3.132
C-S,[SH] + [CH2]Cc1cccc(S)c1,3.292
S-H,[S]c1cccc(CCS)c1 + [H],3.495
C-S,SCCc1c[c]ccc1 + [SH],3.808
S-H,[S]CCc1cccc(S)c1 + [H],3.809
C-H,SC[CH]c1cccc(S)c1 + [H],3.825
C-H,S[CH]Cc1cccc(S)c1 + [H],4.132
C-C,[CH2]CS + Sc1c[c]ccc1,4.456
C-H,SCCc1c[c]cc(S)c1 + [H],4.886
C-H,SCCc1[c]c(S)ccc1 + [H],4.902
C-H,SCCc1[c]ccc(S)c1 + [H],4.909
C-H,SCCc1cc[c]c(S)c1 + [H],4.910

N#CC#CCF:

bond,radicals formed,enthalpy of homolysis (eV)
C-H,N#CC#C[CH]F + [H],3.791
C-F,[CH2]C#CC#N + [F],4.089
C-C,[C]#CC#N + [CH2]F,5.425
C-C,[C]#N + [C]#CCF,6.590